# Enthalpies of isomers, computed (isolated molecules, 298.15 K, ±0.2 kcal/mol)

## C6H10ClP

| isomer | ΔH relative to the lowest isomer listed (kcal/mol) |
| --- | --- |
| CP(C)/C=C/C=C/Cl | 0.0 |
| CP(C)C1=C[C@@H](Cl)C1 | 8.2 |
| CP(C)C#CCCCl | 10.6 |
| C#CC[C@@H](Cl)P(C)C | 16.3 |
| CP(C)C1=C[C@@H]1CCl | 28.7 |
| CP(C)[C@@H]1[C@@H]2[C@H](Cl)[C@@H]21 | 31.0 |

## C9H14N2O

| isomer | ΔH relative to the lowest isomer listed (kcal/mol) |
| --- | --- |
| C=C(CC#N)CO/C=C\N(C)C | 0.0 |
| C=C(CC#N)CO/C=C/N(C)C | 0.2 |

## C9H12O4

| isomer | ΔH relative to the lowest isomer listed (kcal/mol) |
| --- | --- |
| C=CCC(=O)/C=C/[C@@H](O)C(=O)OC | 0.0 |
| C=CCC(=O)/C=C\[C@@H](O)C(=O)OC | 2.6 |